Reaction enthalpies from bond strengths, computed (gas phase, 298.15 K, bond dissociation enthalpies in kJ/mol, from a machine-learned potential, ±2 kJ/mol):

O=C(C(=O)C1CC1)c1ccncc1 + O → O=C(O)C1CC1 + O=Cc1ccncc1; broken C-C in O=C(C(=O)C1CC1)c1ccncc1 309, O-H in O 496; formed C-O in O=C(O)C1CC1 459, C-H in O=Cc1ccncc1 382; ΔH 805 - 841 = -36 kJ/mol

O=C(CCO)C(=O)Oc1ccccc1 + F → OCF + CC(=O)C(=O)Oc1ccccc1; broken C-C in O=C(CCO)C(=O)Oc1ccccc1 340, F-H in F 570; formed C-F in OCF 488, C-H in CC(=O)C(=O)Oc1ccccc1 398; ΔH 910 - 886 = 24 kJ/mol